## Computed proton affinity by substituent (isolated molecules, 298.15 K, ±0.6 kcal/mol)

| substituent | molecule | product | proton affinity (kcal/mol) |
| --- | --- | --- | --- |
| difluoromethyl | NCNC(=O)NC(F)F | NCNC(=[OH+])NC(F)F | 214.0 |
| dihydroxyboryl | NCNC(=O)NB(O)O | NCNC(=[OH+])NB(O)O | 216.0 |
| methylsulfonyl | CS(=O)(=O)NC(=O)NCN | CS(=O)(=O)NC(=[OH+])NCN | 216.1 |
| cyanomethyl | N#CCNC(=O)NCN | N#CCNC(=[OH+])NCN | 217.5 |
| carboxy | NCNC(=O)NC(=O)O | NCNC(=[OH+])NC(=O)O | 218.1 |
| fluoromethyl | NCNC(=O)NCF | NCNC(=[OH+])NCF | 219.7 |
| chloromethyl | NCNC(=O)NCCl | NCNC(=[OH+])NCCl | 219.7 |
| acetoxy | CC(=O)ONC(=O)NCN | CC(=O)ONC(=[OH+])NCN | 220.2 |
| carboxymethyl | NCNC(=O)NCC(=O)O | NCNC(=[OH+])NCC(=O)O | 220.5 |
| H | NCNC(N)=O | NCNC(N)=[OH+] | 223.1 |
| hydroxymethyl | NCNC(=O)NCO | NCNC(=[OH+])NCO | 224.2 |
| 2-oxopropyl | CC(=O)CNC(=O)NCN | CC(=O)CNC(=[OH+])NCN | 228.7 |
| trimethylsilyl | C[Si](C)(C)NC(=O)NCN | C[Si](C)(C)NC(=[OH+])NCN | 228.9 |
| 2-hydroxyethyl | NCNC(=O)NCCO | NCNC(=[OH+])NCCO | 232.0 |
| 4-aminophenyl | NCNC(=O)Nc1ccc(N)cc1 | NCNC(=[OH+])Nc1ccc(N)cc1 | 232.8 |